Bond strengths of NCCOCC(=O)O (calculated, isolated molecules, 298.15 K, ±0.5 kcal/mol)

| bond | radicals formed | bond dissociation enthalpy (kcal/mol) |
| --- | --- | --- |
| O-H | NCCOCC([O])=O + [H] (hydrogen atom) | 112.4 |
| C-O | NCCOC[C]=O + [OH] (hydroxyl radical) | 110.2 |
| N-H | [NH]CCOCC(=O)O + [H] (hydrogen atom) | 100.5 |
| C-H | NC[CH]OCC(=O)O + [H] (hydrogen atom) | 95.8 |
| C-H | N[CH]COCC(=O)O + [H] (hydrogen atom) | 93.7 |
| C-O | [CH2]CN + [O]CC(=O)O | 90.1 |
| C-N | [NH2] (amino radical) + [CH2]COCC(=O)O | 89.5 |
| C-H | NCCO[CH]C(=O)O + [H] (hydrogen atom) | 89.4 |
| C-C | [CH2]OCCN + O=[C]O | 89.1 |
| C-C | [CH2]N + [CH2]OCC(=O)O | 83.6 |
| C-O | NCC[O] + [CH2]C(=O)O | 81.5 |